Isomers, computed (isolated molecules, 298.15 K, machine-learned potential, ±0.9 kJ/mol)

**C8H9ClFNO2S2**

| isomer | ΔH relative to the lowest isomer listed (kJ/mol) |
| --- | --- |
| C#C[C@]1(C(=O)OC)CS[C@@H](Cl)N[C@]1(F)S | 6.7 |
| C#C[C@]1(C(=O)OC)CS[C@H](Cl)N[C@@]1(F)S | 0.0 |
| C#C[C@]1(C(=O)OC)CS[C@H](Cl)N[C@]1(F)S | 9.3 |
| C#C[C@]1(C(=O)OC)CS[C@@H](Cl)N[C@@]1(F)S | 5.6 |

**C7H15ClOS**

| isomer | ΔH relative to the lowest isomer listed (kJ/mol) |
| --- | --- |
| CC(C)CC[C@H](Cl)[S@](C)=O | 2.7 |
| CC(C)CC[C@H](Cl)[S@@](C)=O | 0.0 |

**C6H5F2NO**

| isomer | ΔH relative to the lowest isomer listed (kJ/mol) |
| --- | --- |
| C#C[C@H]1C(=O)N[C@@H]1C(F)F | 0.8 |
| C#C[C@H]1C(=O)N[C@H]1C(F)F | 0.0 |

**C10H10F3N3O2**

| isomer | ΔH relative to the lowest isomer listed (kJ/mol) |
| --- | --- |
| N[C@]1(O)C[C@H]1N(C(=O)c1ccccn1)C(F)(F)F | 5.8 |
| N[C@]1(O)C[C@@H]1N(C(=O)c1ccccn1)C(F)(F)F | 0.0 |